Conformers of C[C@@H](CCC(C)(C)C)OO (computed, gas phase, atoms numbered as in the SMILES, hydrogens last, ±0.1 kcal/mol)

conformer,shape,ΔE (kcal/mol)
1,C1-C2-C3-C4 -174°; C2-C3-C4-C5 176°; C3-C4-C5-C6 -63°; C1-C2-O9-O10 70°; C2-O9-O10-H28 -115°,0.00
2,C1-C2-C3-C4 -69°; C2-C3-C4-C5 -174°; C3-C4-C5-C6 -59°; C1-C2-O9-O10 173°; C2-O9-O10-H28 -116°,0.12
3,C1-C2-C3-C4 -68°; C2-C3-C4-C5 -175°; C3-C4-C5-C6 -179°; C1-C2-O9-O10 168°; C2-O9-O10-H28 116°,0.31
4,C1-C2-C3-C4 -64°; C2-C3-C4-C5 -173°; C3-C4-C5-C6 62°; C1-C2-O9-O10 69°; C2-O9-O10-H28 -115°,0.33
5,C1-C2-C3-C4 57°; C2-C3-C4-C5 163°; C3-C4-C5-C6 55°; C1-C2-O9-O10 169°; C2-O9-O10-H28 112°,0.33